Calculated vibrations of Fc1ccc(C(Cl)Cl)cc1, C7H5Cl2F (gas phase, harmonic)

Frequencies (harmonic, cm-1): 29, 79, 158, 203, 230, 348, 392, 417, 422, 532, 534, 634, 718, 737, 776, 803, 829, 861, 871, 959, 980, 1034, 1114, 1178, 1219, 1239, 1271, 1275, 1323, 1352, 1452, 1553, 1647, 1659, 3149, 3186, 3197, 3220, 3220
Zero-point energy: 268 kJ/mol
Entropy at 298.15 K (vibrations below 60 cm^-1 counted as 60): 397.0 J/(mol K)
Rotational constants (GHz): 2.056, 0.500, 0.477